# Proton affinities of C#CC1CC(C(=O)OC)C(=O)O1, calculated (gas phase, 298.15 K, ±2 kJ/mol)

ion formed: atom | proton affinity (kJ/mol)
- C#CC1CC(C(=O)OC)C(=[OH+])O1: O | 863
- C#CC1CC(C(=[OH+])OC)C(=O)O1: O | 857